Effects of one substituent (computed, gas phase, 298.15 K, ±0.5 kcal/mol)

Bond dissociation enthalpy:

| substituent | molecule | product | bond dissociation enthalpy (kcal/mol) |
| --- | --- | --- | --- |
| trifluoromethyl | CC(O)CCC(F)(F)F | [CH3] + O[CH]CCC(F)(F)F | 87.7 |
| methoxycarbonyl | COC(=O)CCC(C)O | COC(=O)CC[CH]O + [CH3] | 85.3 |
| ethynyl | C#CCCC(C)O | C#CCC[CH]O + [CH3] | 86.4 |
| carboxy | CC(O)CCC(=O)O | [CH3] + O=C(O)CC[CH]O | 85.2 |
| vinyl | C=CCCC(C)O | C=CCC[CH]O + [CH3] | 86.5 |
| formyl | CC(O)CCC=O | [CH3] + O=CCC[CH]O | 84.8 |
| hydroxymethyl | CC(O)CCCO | [CH3] + O[CH]CCCO | 87.6 |
| methyl | CCCC(C)O | CCC[CH]O + [CH3] | 87.1 |
| ethyl | CCCCC(C)O | CCCC[CH]O + [CH3] | 87.1 |
| chloro | CC(O)CCCl | [CH3] + O[CH]CCCl | 87.1 |
| dimethylamino | CC(O)CCN(C)C | [CH3] + CN(C)CC[CH]O | 85.6 |
| methylsulfonyl | CC(O)CCS(C)(=O)=O | [CH3] + CS(=O)(=O)CC[CH]O | 86.0 |
| methoxy | COCCC(C)O | COCC[CH]O + [CH3] | 85.9 |
| methylthio | CSCCC(C)O | CSCC[CH]O + [CH3] | 86.4 |
| nitro | CC(O)CC[N+](=O)[O-] | [CH3] + O=[N+]([O-])CC[CH]O | 87.6 |
| acetoxy | CC(=O)OCCC(C)O | CC(=O)OCC[CH]O + [CH3] | 88.7 |
| H | CCC(C)O | CC[CH]O + [CH3] | 87.2 |
| amino | CC(O)CCN | [CH3] + NCC[CH]O | 85.4 |
| hydroxy | CC(O)CCO | [CH3] + O[CH]CCO | 85.8 |
| cyclopropyl | CC(O)CCC1CC1 | [CH3] + O[CH]CCC1CC1 | 86.8 |
| tert-butyl | CC(O)CCC(C)(C)C | [CH3] + CC(C)(C)CC[CH]O | 87.2 |
| phenyl | CC(O)CCc1ccccc1 | [CH3] + O[CH]CCc1ccccc1 | 87.0 |
| mercapto | CC(O)CCS | [CH3] + O[CH]CCS | 87.5 |
| acetyl | CC(=O)CCC(C)O | CC(=O)CC[CH]O + [CH3] | 84.3 |
| isopropyl | CC(C)CCC(C)O | CC(C)CC[CH]O + [CH3] | 87.0 |
| benzyl | CC(O)CCCc1ccccc1 | [CH3] + O[CH]CCCc1ccccc1 | 87.3 |
| fluoro | CC(O)CCF | [CH3] + O[CH]CCF | 86.3 |
| carbamoyl | CC(O)CCC(N)=O | [CH3] + NC(=O)CC[CH]O | 84.5 |
| bromo | CC(O)CCBr | [CH3] + O[CH]CCBr | 87.4 |
| aminomethyl | CC(O)CCCN | [CH3] + NCCC[CH]O | 85.1 |
| acetamido | CC(=O)NCCC(C)O | CC(=O)NCC[CH]O + [CH3] | 87.5 |
| cyano | CC(O)CCC#N | [CH3] + N#CCC[CH]O | 87.7 |

| substituent | molecule | product | bond dissociation enthalpy (kcal/mol) |
| --- | --- | --- | --- |
| hydroxymethyl | CN(CS(C)(=O)=O)C(=O)CCO | C[N]CS(C)(=O)=O + O=[C]CCO | 93.7 |
| ethynyl | C#CCC(=O)N(C)CS(C)(=O)=O | C#CC[C]=O + C[N]CS(C)(=O)=O | 93.1 |
| acetamido | CC(=O)NCC(=O)N(C)CS(C)(=O)=O | CC(=O)NC[C]=O + C[N]CS(C)(=O)=O | 94.7 |
| mercapto | CN(CS(C)(=O)=O)C(=O)CS | C[N]CS(C)(=O)=O + O=[C]CS | 92.3 |
| trifluoromethyl | CN(CS(C)(=O)=O)C(=O)CC(F)(F)F | C[N]CS(C)(=O)=O + O=[C]CC(F)(F)F | 92.1 |
| tert-butyl | CN(CS(C)(=O)=O)C(=O)CC(C)(C)C | C[N]CS(C)(=O)=O + CC(C)(C)C[C]=O | 91.0 |
| methoxycarbonyl | COC(=O)CC(=O)N(C)CS(C)(=O)=O | COC(=O)C[C]=O + C[N]CS(C)(=O)=O | 94.3 |
| carbamoyl | CN(CS(C)(=O)=O)C(=O)CC(N)=O | C[N]CS(C)(=O)=O + NC(=O)C[C]=O | 94.3 |
| cyclopropyl | CN(CS(C)(=O)=O)C(=O)CC1CC1 | C[N]CS(C)(=O)=O + O=[C]CC1CC1 | 92.2 |
| methylthio | CSCC(=O)N(C)CS(C)(=O)=O | CSC[C]=O + C[N]CS(C)(=O)=O | 92.9 |
| methyl | CCC(=O)N(C)CS(C)(=O)=O | CC[C]=O + C[N]CS(C)(=O)=O | 91.9 |
| amino | CN(CS(C)(=O)=O)C(=O)CN | C[N]CS(C)(=O)=O + NC[C]=O | 91.4 |
| phenyl | CN(CS(C)(=O)=O)C(=O)Cc1ccccc1 | C[N]CS(C)(=O)=O + O=[C]Cc1ccccc1 | 93.1 |
| vinyl | C=CCC(=O)N(C)CS(C)(=O)=O | C=CC[C]=O + C[N]CS(C)(=O)=O | 91.7 |
| nitro | CN(CS(C)(=O)=O)C(=O)C[N+](=O)[O-] | C[N]CS(C)(=O)=O + O=[C]C[N+](=O)[O-] | 93.5 |
| chloro | CN(CS(C)(=O)=O)C(=O)CCl | C[N]CS(C)(=O)=O + O=[C]CCl | 91.5 |
| hydroxy | CN(CS(C)(=O)=O)C(=O)CO | C[N]CS(C)(=O)=O + O=[C]CO | 94.6 |
| formyl | CN(CS(C)(=O)=O)C(=O)CC=O | C[N]CS(C)(=O)=O + O=[C]CC=O | 93.5 |
| methoxy | COCC(=O)N(C)CS(C)(=O)=O | COC[C]=O + C[N]CS(C)(=O)=O | 91.6 |
| cyano | CN(CS(C)(=O)=O)C(=O)CC#N | C[N]CS(C)(=O)=O + N#CC[C]=O | 93.6 |
| methylsulfonyl | CN(CS(C)(=O)=O)C(=O)CS(C)(=O)=O | C[N]CS(C)(=O)=O + CS(=O)(=O)C[C]=O | 96.4 |
| isopropyl | CC(C)CC(=O)N(C)CS(C)(=O)=O | CC(C)C[C]=O + C[N]CS(C)(=O)=O | 92.1 |
| aminomethyl | CN(CS(C)(=O)=O)C(=O)CCN | C[N]CS(C)(=O)=O + NCC[C]=O | 92.9 |
| bromo | CN(CS(C)(=O)=O)C(=O)CBr | C[N]CS(C)(=O)=O + O=[C]CBr | 91.2 |
| acetyl | CC(=O)CC(=O)N(C)CS(C)(=O)=O | CC(=O)C[C]=O + C[N]CS(C)(=O)=O | 93.7 |
| benzyl | CN(CS(C)(=O)=O)C(=O)CCc1ccccc1 | C[N]CS(C)(=O)=O + O=[C]CCc1ccccc1 | 93.8 |
| acetoxy | CC(=O)OCC(=O)N(C)CS(C)(=O)=O | CC(=O)OC[C]=O + C[N]CS(C)(=O)=O | 93.8 |
| ethyl | CCCC(=O)N(C)CS(C)(=O)=O | CCC[C]=O + C[N]CS(C)(=O)=O | 92.0 |
| dimethylamino | CN(C)CC(=O)N(C)CS(C)(=O)=O | CN(C)C[C]=O + C[N]CS(C)(=O)=O | 91.0 |
| carboxy | CN(CS(C)(=O)=O)C(=O)CC(=O)O | C[N]CS(C)(=O)=O + O=[C]CC(=O)O | 93.8 |
| fluoro | CN(CS(C)(=O)=O)C(=O)CF | C[N]CS(C)(=O)=O + O=[C]CF | 91.9 |

Proton affinity:

| substituent | molecule | product | proton affinity (kcal/mol) |
| --- | --- | --- | --- |
| hydroxy | CCS(=O)(=O)NCO | CCS(=O)(=[OH+])NCO | 194.5 |
| mercapto | CCS(=O)(=O)NCS | CCS(=O)(=[OH+])NCS | 194.8 |
| ethynyl | C#CCNS(=O)(=O)CC | C#CCNS(=O)(=[OH+])CC | 195.3 |
| cyclopropyl | CCS(=O)(=O)NCC1CC1 | CCS(=O)(=[OH+])NCC1CC1 | 198.3 |
| formyl | CCS(=O)(=O)NCC=O | CCS(=O)(=[OH+])NCC=O | 201.0 |
| chloro | CCS(=O)(=O)NCCl | CCS(=O)(=[OH+])NCCl | 188.8 |
| methylthio | CCS(=O)(=O)NCSC | CCS(=O)(=[OH+])NCSC | 200.0 |
| vinyl | C=CCNS(=O)(=O)CC | C=CCNS(=O)(=[OH+])CC | 197.0 |
| methoxy | CCS(=O)(=O)NCOC | CCS(=O)(=[OH+])NCOC | 200.2 |
| benzyl | CCS(=O)(=O)NCCc1ccccc1 | CCS(=O)(=[OH+])NCCc1ccccc1 | 204.8 |
| H | CCS(=O)(=O)NC | CCS(=O)(=[OH+])NC | 195.5 |
| trifluoromethyl | CCS(=O)(=O)NCC(F)(F)F | CCS(=O)(=[OH+])NCC(F)(F)F | 191.0 |
| phenyl | CCS(=O)(=O)NCc1ccccc1 | CCS(=O)(=[OH+])NCc1ccccc1 | 200.0 |
| cyano | CCS(=O)(=O)NCC#N | CCS(=O)(=[OH+])NCC#N | 188.2 |
| tert-butyl | CCS(=O)(=O)NCC(C)(C)C | CCS(=O)(=[OH+])NCC(C)(C)C | 199.3 |
| nitro | CCS(=O)(=O)NC[N+](=O)[O-] | CCS(=O)(=[OH+])NC[N+](=O)[O-] | 190.3 |
| carboxy | CCS(=O)(=O)NCC(=O)O | CCS(=O)(=[OH+])NCC(=O)O | 202.2 |
| fluoro | CCS(=O)(=O)NCF | CCS(=O)(=[OH+])NCF | 189.1 |
| methyl | CCNS(=O)(=O)CC | CCNS(=O)(=[OH+])CC | 196.3 |
| ethyl | CCCNS(=O)(=O)CC | CCCNS(=O)(=[OH+])CC | 198.0 |
| acetoxy | CCS(=O)(=O)NCOC(C)=O | CCS(=O)(=[OH+])NCOC(C)=O | 201.5 |
| acetyl | CCS(=O)(=O)NCC(C)=O | CCS(=O)(=[OH+])NCC(C)=O | 204.7 |
| bromo | CCS(=O)(=O)NCBr | CCS(=O)(=[OH+])NCBr | 190.5 |
| methoxycarbonyl | CCS(=O)(=O)NCC(=O)OC | CCS(=O)(=[OH+])NCC(=O)OC | 205.7 |
| hydroxymethyl | CCS(=O)(=O)NCCO | CCS(=O)(=[OH+])NCCO | 205.7 |
| methylsulfonyl | CCS(=O)(=O)NCS(C)(=O)=O | CCS(=O)(=[OH+])NCS(C)(=O)=O | 200.4 |
| isopropyl | CCS(=O)(=O)NCC(C)C | CCS(=O)(=[OH+])NCC(C)C | 198.5 |